Relaxed molecules: calculated positions (Å); atoms in the order of the SMILES, hydrogens last

C=C(C)[C@H]1NC(=O)[C@H]1[S@](C)=O

atom	x (Å)	y (Å)	z (Å)
C1	-0.741	-2.121	-1.067
C2	-0.878	-0.804	-1.220
C3	-0.717	-0.100	-2.533
C4	-1.204	0.093	-0.062
N5	-1.553	-0.552	1.205
C6	-0.595	0.053	1.956
O7	-0.310	0.017	3.124
C8	-0.032	0.779	0.718
S9	1.636	0.263	0.259
C10	2.413	1.099	1.643
O11	1.991	1.017	-0.966
H12	-0.502	-2.752	-1.912
H13	-0.851	-2.593	-0.101
H14	0.098	0.624	-2.476
H15	-0.496	-0.809	-3.327
H16	-1.630	0.440	-2.794
H17	-1.943	0.836	-0.369
H18	-2.337	-1.126	1.471
H19	-0.058	1.867	0.754
H20	3.477	0.883	1.583
H21	1.989	0.718	2.572
H22	2.240	2.168	1.538

C#C[C@H](C=C)C[C@H](C=C)N(C)C

atom	x (Å)	y (Å)	z (Å)
C1	-1.590	-3.853	-1.319
C2	-1.282	-2.852	-0.722
C3	-0.925	-1.617	-0.019
C4	-2.088	-1.120	0.798
C5	-2.003	-0.815	2.091
C6	-0.457	-0.555	-1.029
C7	0.082	0.705	-0.355
C8	0.527	1.699	-1.394
C9	0.077	2.951	-1.463
N10	1.111	0.373	0.640
C11	2.344	-0.148	0.074
C12	1.393	1.499	1.512
H13	-1.857	-4.743	-1.833
H14	-0.096	-1.823	0.660
H15	-3.026	-0.998	0.266
H16	-1.070	-0.928	2.627
H17	-2.858	-0.447	2.639
H18	0.300	-0.995	-1.681
H19	-1.292	-0.273	-1.673
H20	-0.734	1.158	0.214
H21	1.258	1.358	-2.121
H22	0.419	3.636	-2.226
H23	-0.656	3.318	-0.756
H24	2.140	-1.014	-0.554
H25	2.992	-0.472	0.888
H26	2.897	0.591	-0.521
H27	1.853	2.347	0.985
H28	0.468	1.842	1.972
H29	2.071	1.176	2.300